# Computed tautomeric equilibria (gas phase, 298.15 K, from a machine-learned potential, ±0.02 eV)

| tautomer A | tautomer B | ΔH (A to B) (eV) | ΔG (A to B) (eV) |
| --- | --- | --- | --- |
| CSCCC[N+](=O)[O-] | CSCCC=[N+]([O-])O | 0.481 | 0.495 |
| CC(C)(C)C1CCN(C=O)C(=O)C1 | CC(C)(C)C1C=C(O)N(C=O)CC1 | 0.668 | 0.695 |
| C=CCC(=O)C=CC[N+](=O)[O-] | C=CCC(=O)CC=C[N+](=O)[O-] | 0.041 | 0.042 |
| C=CCC(=O)C=CC[N+](=O)[O-] | C=CCC(O)=CC=C=[N+]([O-])O | 1.944 | 1.913 |
| C=CCC(=O)C=CC[N+](=O)[O-] | C=CC=C(O)C=CC=[N+]([O-])O | 0.319 | 0.334 |
| C=CCC(=O)C=CC[N+](=O)[O-] | C=CC=C(O)CC=C[N+](=O)[O-] | 0.268 | 0.269 |
| c1cnc2c[nH]cc2c1 | c1c[nH]c2cncc-2c1 | 0.544 | 0.541 |
| C=C(C)C=C(N)C1CC1 | C=C(C)CC(N)=C1CC1 | 0.516 | 0.484 |
| C=C(C)C=C(N)C1CC1 | C=C(C)CC(=N)C1CC1 | -0.012 | -0.026 |
| Cc1ccc(CC(=O)ON=CCCO)cc1 | Cc1ccc(C=C(O)ON=CCCO)cc1 | 0.860 | 0.828 |
| CC(=O)OC=C=Cc1ccc(Cl)cc1 | C=C(O)OC=C=Cc1ccc(Cl)cc1 | 1.125 | 1.150 |